## Heats of reaction, computed (isolated molecules, 298.15 K, ±0.6 kcal/mol)

| reaction | heat of reaction (kcal/mol) | Gibbs energy of reaction (kcal/mol) |
| --- | --- | --- |
| O=C1CC(C(F)(F)F)C1 + [H][H] ⇌ OC1CC(C(F)(F)F)C1 | -14.4 | -5.5 |
| CC1CC(O)C1 + FC(F)F ⇌ OC1CC(C(F)(F)F)C1 + C | -9.8 | -8.2 |
| CC(O)CCC(F)(F)F ⇌ OC1CC(C(F)(F)F)C1 + [H][H] | 34.3 | 27.1 |
| CC(CCO)C(F)(F)F ⇌ OC1CC(C(F)(F)F)C1 + [H][H] | 30.9 | 23.5 |
| OC1(Cl)CC2NCC2O1 + Cl ⇌ OC1CC2NCC2O1 + ClCl | 33.4 | 32.7 |
| O=C1CC2NCC2O1 + [H][H] ⇌ OC1CC2NCC2O1 | -4.3 | 4.6 |
| C1=CC2NCC2O1 + O ⇌ OC1CC2NCC2O1 | -15.7 | -4.3 |
| OC1CC2NC(Cl)C2O1 + Cl ⇌ OC1CC2NCC2O1 + ClCl | 35.5 | 34.6 |
| O=S1CNC2OC(O)CC21 + O ⇌ OC1CC2SCNC2O1 + OO | 54.2 | 51.7 |
| C1=CC2SCNC2O1 + O ⇌ OC1CC2SCNC2O1 | -15.1 | -3.7 |
| OC1OC2NCSC2C1Cl + Cl ⇌ OC1CC2SCNC2O1 + ClCl | 29.0 | 27.9 |
| OC1CC2(Cl)SCNC2O1 + Cl ⇌ OC1CC2SCNC2O1 + ClCl | 27.5 | 26.4 |